## Electron affinities of radicals (calculated, gas phase, 298.15 K, machine-learned potential, ±0.5 kcal/mol)

radical                    anion                       electron affinity (kcal/mol)
[CH2]C(=O)c1ccc(N(C)C)cn1  [CH2-]C(=O)c1ccc(N(C)C)cn1  42.2
[CH2]C(=O)c1ccc(N)cn1      [CH2-]C(=O)c1ccc(N)cn1      42.9
[CH2]C(=O)c1ccc(F)cn1      [CH2-]C(=O)c1ccc(F)cn1      49.4
[CH2]C(=O)c1ccc(Cl)cn1     [CH2-]C(=O)c1ccc(Cl)cn1     51.1
CC(=O)c1ccc([NH])cn1       CC(=O)c1ccc([NH-])cn1       58.4